Vibrations, calculated (isolated molecules, harmonic):

CCOc1cnccc1C=O, C8H9NO2:

Frequencies (harmonic, cm-1): 63, 92, 119, 132, 166, 229, 253, 269, 338, 376, 452, 498, 560, 631, 660, 748, 815, 836, 851, 855, 921, 946, 990, 1024, 1070, 1091, 1145, 1172, 1188, 1231, 1252, 1284, 1314, 1339, 1406, 1420, 1438, 1453, 1495, 1510, 1519, 1535, 1615, 1637, 1746, 3015, 3025, 3055, 3072, 3138, 3142, 3188, 3202, 3210
Zero-point energy: 99.7 kcal/mol
Entropy at 298.15 K (vibrations below 60 cm^-1 counted as 60): 418.7 J/(mol K)
Rotational constants (GHz): 1.519, 0.874, 0.559

CCOc1cnccc1S(N)(=O)=O, C7H10N2O3S:

Frequencies (harmonic, cm-1): 46, 80, 90, 114, 131, 205, 220, 259, 273, 296, 318, 354, 371, 450, 460, 508, 536, 568, 597, 632, 651, 732, 760, 827, 836, 855, 887, 920, 946, 989, 1069, 1089, 1105, 1116, 1147, 1188, 1211, 1219, 1258, 1278, 1313, 1332, 1407, 1427, 1436, 1448, 1495, 1510, 1515, 1533, 1593, 1609, 1623, 3030, 3054, 3080, 3134, 3144, 3190, 3201, 3219, 3523, 3643
Zero-point energy: 111.6 kcal/mol
Entropy at 298.15 K (vibrations below 60 cm^-1 counted as 60): 462.2 J/(mol K)
Rotational constants (GHz): 0.839, 0.728, 0.426

CCOc1cncnc1, C6H8N2O:

Frequencies (harmonic, cm-1): 66, 118, 166, 226, 256, 346, 424, 426, 510, 622, 637, 737, 833, 838, 903, 942, 961, 988, 1049, 1087, 1136, 1153, 1189, 1203, 1223, 1312, 1314, 1372, 1406, 1434, 1456, 1476, 1494, 1510, 1531, 1606, 1628, 3018, 3056, 3063, 3137, 3144, 3180, 3197, 3202
Zero-point energy: 86.6 kcal/mol
Entropy at 298.15 K (vibrations below 60 cm^-1 counted as 60): 370.9 J/(mol K)
Rotational constants (GHz): 5.163, 0.949, 0.810

CCOc1cncnc1/C=C(/C)N(CCO)c1nnn(/C=N/O)n1, C13H18N8O3:

Frequencies (harmonic, cm-1): 16, 22, 45, 54, 66, 72, 80, 89, 95, 111, 118, 134, 158, 169, 175, 201, 211, 232, 254, 276, 288, 325, 338, 347, 357, 384, 400, 404, 433, 453, 481, 497, 516, 541, 591, 622, 633, 640, 665, 671, 726, 761, 778, 822, 835, 839, 866, 881, 903, 916, 925, 936, 946, 953, 975, 1005, 1015, 1036, 1065, 1084, 1088, 1106, 1126, 1147, 1161, 1170, 1188, 1197, 1228, 1239, 1243, 1248, 1273, 1303, 1311, 1314, 1329, 1338, 1379, 1389, 1400, 1406, 1412, 1426, 1433, 1439, 1445, 1471, 1479, 1485, 1490, 1494, 1495, 1508, 1509, 1511, 1529, 1593, 1603, 1620, 1700, 1709, 3019, 3036, 3042, 3054, 3066, 3066, 3088, 3109, 3136, 3140, 3142, 3143, 3192, 3199, 3200, 3204, 3593, 3842
Zero-point energy: 208.2 kcal/mol
Entropy at 298.15 K (vibrations below 60 cm^-1 counted as 60): 674.8 J/(mol K)
Rotational constants (GHz): 0.265, 0.197, 0.147